Computed heats of reaction (gas phase, 298.15 K, from a machine-learned potential, ±2 kJ/mol)

| reaction | reaction enthalpy (kJ/mol) |
| --- | --- |
| O=C(CF)OCC1CC1 + C ⇌ CC1CC1 + COC(=O)CF | 24.3 |
| O=C(CF)OCC1CC1 + ClCl ⇌ O=C(CF)OCC1CC1Cl + Cl | -113.7 |
| O=C(CF)OCC1CC1 + [H][H] ⇌ CC(C)COC(=O)CF | -158.3 |
| O=C(CF)OCC1CC1 + [H][H] ⇌ CCCCOC(=O)CF | -150.6 |
| O=C(CF)OCC1CC1 + C ⇌ CCF + O=COCC1CC1 | 15.9 |
| O=C(CF)OCC1CC1 + O ⇌ O=C(O)CF + OCC1CC1 | 19.3 |
| O=C(CF)OCC1CC1 + ClCl ⇌ O=C(CF)OC(Cl)C1CC1 + Cl | -123.6 |
| O=C(CF)OCCl + C ⇌ CCF + O=COCCl | 19.6 |
| O=C(CF)OCCl + ClCl ⇌ O=C(OCCl)C(F)Cl + Cl | -111.3 |
| O=C(CF)OCCl + ClCl ⇌ O=C(CF)OC(Cl)Cl + Cl | -105.8 |
| O=C(CF)OCCl + C ⇌ CC(=O)OCCl + CF | 2.7 |
| O=C(CF)OCCl + O ⇌ O=C(CF)OCO + Cl | -13.9 |
| O=C(CF)OCCl + O ⇌ O=C(O)CF + OCCl | -0.3 |
| O=C(CF)OCO + ClCl ⇌ O=C(CF)OC(O)Cl + Cl | -122.6 |
| O=C(CF)OCO ⇌ O=COC(=O)CF + [H][H] | 64.6 |
| O=C(CF)OCO + C ⇌ CCF + O=COCO | 15.8 |
| O=C(CF)OCO + ClCl ⇌ O=C(OCO)C(F)Cl + Cl | -111.4 |
| O=C(CF)OCO + O ⇌ O=C(O)CF + OCO | 14.3 |
| O=C(CF)OCO + C ⇌ CC(=O)OCO + CF | -0.9 |